## Effects of one substituent (computed, isolated molecules, 298.15 K, ±0.5 kcal/mol)

### Bond dissociation enthalpy

substituent: molecule, product, bond dissociation enthalpy (kcal/mol)
- vinyl: C=Cc1cccc(CN)c1, C=Cc1[c]c(CN)ccc1 + [H], 112.0
- 4-aminophenyl: NCc1cccc(-c2ccc(N)cc2)c1, NCc1[c]c(-c2ccc(N)cc2)ccc1 + [H], 112.1
- aminomethyl: NCc1cccc(CN)c1, NCc1[c]c(CN)ccc1 + [H], 112.2
- 4-methoxyphenyl: COc1ccc(-c2cccc(CN)c2)cc1, COc1ccc(-c2[c]c(CN)ccc2)cc1 + [H], 112.2
- 2-hydroxyethyl: NCc1cccc(CCO)c1, NCc1[c]c(CCO)ccc1 + [H], 112.3
- acetamido: CC(=O)Nc1cccc(CN)c1, CC(=O)Nc1[c]c(CN)ccc1 + [H], 112.7
- oxiranyl: NCc1cccc(C2CO2)c1, NCc1[c]c(C2CO2)ccc1 + [H], 112.9
- difluoromethyl: NCc1cccc(C(F)F)c1, NCc1[c]c(C(F)F)ccc1 + [H], 113.0
- mercapto: NCc1cccc(S)c1, NCc1[c]c(S)ccc1 + [H], 113.1
- acetoxy: CC(=O)Oc1cccc(CN)c1, CC(=O)Oc1[c]c(CN)ccc1 + [H], 113.2
- hydroxy: NCc1cccc(O)c1, NCc1[c]c(O)ccc1 + [H], 113.6
- methoxycarbonyl: COC(=O)c1cccc(CN)c1, COC(=O)c1[c]c(CN)ccc1 + [H], 113.6
- carboxy: NCc1cccc(C(=O)O)c1, NCc1[c]c(C(=O)O)ccc1 + [H], 113.7
- cyano: N#Cc1cccc(CN)c1, N#Cc1[c]c(CN)ccc1 + [H], 114.3
- phosphonooxy: NCc1cccc(OP(=O)(O)O)c1, NCc1[c]c(OP(=O)(O)O)ccc1 + [H], 114.3
- fluoro: NCc1cccc(F)c1, NCc1[c]c(F)ccc1 + [H], 115.3
- nitro: NCc1cccc([N+](=O)[O-])c1, NCc1[c]c([N+](=O)[O-])ccc1 + [H], 115.6

- dimethylamino: CC(=O)OCNC(=O)c1cccc(N(C)C)c1, CC(=O)OCNC(=O)c1cc[c]c(N(C)C)c1 + [H], 111.5
- carbamoyl: CC(=O)OCNC(=O)c1cccc(C(N)=O)c1, CC(=O)OCNC(=O)c1cc[c]c(C(N)=O)c1 + [H], 111.5
- tert-butyl: CC(=O)OCNC(=O)c1cccc(C(C)(C)C)c1, CC(=O)OCNC(=O)c1cc[c]c(C(C)(C)C)c1 + [H], 111.5
- cyclopropyl: CC(=O)OCNC(=O)c1cccc(C2CC2)c1, CC(=O)OCNC(=O)c1cc[c]c(C2CC2)c1 + [H], 112.2
- acetyl: CC(=O)OCNC(=O)c1cccc(C(C)=O)c1, CC(=O)OCNC(=O)c1cc[c]c(C(C)=O)c1 + [H], 112.3
- isopropyl: CC(=O)OCNC(=O)c1cccc(C(C)C)c1, CC(=O)OCNC(=O)c1cc[c]c(C(C)C)c1 + [H], 112.3
- vinyl: C=Cc1cccc(C(=O)NCOC(C)=O)c1, C=Cc1[c]ccc(C(=O)NCOC(C)=O)c1 + [H], 112.4
- aminomethyl: CC(=O)OCNC(=O)c1cccc(CN)c1, CC(=O)OCNC(=O)c1cc[c]c(CN)c1 + [H], 112.6
- methyl: CC(=O)OCNC(=O)c1cccc(C)c1, CC(=O)OCNC(=O)c1cc[c]c(C)c1 + [H], 112.7
- ethyl: CCc1cccc(C(=O)NCOC(C)=O)c1, CCc1[c]ccc(C(=O)NCOC(C)=O)c1 + [H], 112.7
- H: CC(=O)OCNC(=O)c1ccccc1, CC(=O)OCNC(=O)c1cc[c]cc1 + [H], 112.9
- amino: CC(=O)OCNC(=O)c1cccc(N)c1, CC(=O)OCNC(=O)c1cc[c]c(N)c1 + [H], 113.4
- methylthio: CSc1cccc(C(=O)NCOC(C)=O)c1, CSc1[c]ccc(C(=O)NCOC(C)=O)c1 + [H], 113.5
- acetamido: CC(=O)Nc1cccc(C(=O)NCOC(C)=O)c1, CC(=O)Nc1[c]ccc(C(=O)NCOC(C)=O)c1 + [H], 113.5
- mercapto: CC(=O)OCNC(=O)c1cccc(S)c1, CC(=O)OCNC(=O)c1cc[c]c(S)c1 + [H], 113.6
- formyl: CC(=O)OCNC(=O)c1cccc(C=O)c1, CC(=O)OCNC(=O)c1cc[c]c(C=O)c1 + [H], 113.6
- hydroxymethyl: CC(=O)OCNC(=O)c1cccc(CO)c1, CC(=O)OCNC(=O)c1cc[c]c(CO)c1 + [H], 113.7
- acetoxy: CC(=O)OCNC(=O)c1cccc(OC(C)=O)c1, CC(=O)OCNC(=O)c1cc[c]c(OC(C)=O)c1 + [H], 113.9
- ethynyl: C#Cc1cccc(C(=O)NCOC(C)=O)c1, C#Cc1[c]ccc(C(=O)NCOC(C)=O)c1 + [H], 114.2
- carboxy: CC(=O)OCNC(=O)c1cccc(C(=O)O)c1, CC(=O)OCNC(=O)c1cc[c]c(C(=O)O)c1 + [H], 114.2
- hydroxy: CC(=O)OCNC(=O)c1cccc(O)c1, CC(=O)OCNC(=O)c1cc[c]c(O)c1 + [H], 114.2
- bromo: CC(=O)OCNC(=O)c1cccc(Br)c1, CC(=O)OCNC(=O)c1cc[c]c(Br)c1 + [H], 114.2
- trifluoromethyl: CC(=O)OCNC(=O)c1cccc(C(F)(F)F)c1, CC(=O)OCNC(=O)c1cc[c]c(C(F)(F)F)c1 + [H], 114.4
- methylsulfonyl: CC(=O)OCNC(=O)c1cccc(S(C)(=O)=O)c1, CC(=O)OCNC(=O)c1cc[c]c(S(C)(=O)=O)c1 + [H], 114.6
- chloro: CC(=O)OCNC(=O)c1cccc(Cl)c1, CC(=O)OCNC(=O)c1cc[c]c(Cl)c1 + [H], 114.7
- methoxycarbonyl: COC(=O)c1cccc(C(=O)NCOC(C)=O)c1, COC(=O)c1[c]ccc(C(=O)NCOC(C)=O)c1 + [H], 114.8
- cyano: CC(=O)OCNC(=O)c1cccc(C#N)c1, CC(=O)OCNC(=O)c1cc[c]c(C#N)c1 + [H], 114.8
- methoxy: COc1cccc(C(=O)NCOC(C)=O)c1, COc1[c]ccc(C(=O)NCOC(C)=O)c1 + [H], 114.9
- fluoro: CC(=O)OCNC(=O)c1cccc(F)c1, CC(=O)OCNC(=O)c1cc[c]c(F)c1 + [H], 115.5
- nitro: CC(=O)OCNC(=O)c1cccc([N+](=O)[O-])c1, CC(=O)OCNC(=O)c1cc[c]c([N+](=O)[O-])c1 + [H], 115.8

### Loss of hydrogen from the alcohol

substituent: molecule, product, reaction enthalpy (kcal/mol)
- hydroxy: OCC(Cl)CO, O=CC(Cl)CO + [H][H], 19.9
- amino: NCC(Cl)CO, NCC(Cl)C=O + [H][H], 20.8
- H: CC(Cl)CO, CC(Cl)C=O + [H][H], 20.9
- benzyl: OCC(Cl)CCc1ccccc1, O=CC(Cl)CCc1ccccc1 + [H][H], 21.0
- propynyl: CC#CCC(Cl)CO, CC#CCC(Cl)C=O + [H][H], 21.6
- 4-fluorophenyl: OCC(Cl)Cc1ccc(F)cc1, O=CC(Cl)Cc1ccc(F)cc1 + [H][H], 21.8